# Computed tautomeric equilibria (gas phase, 298.15 K, ±0.3 to 0.7 kcal/mol)

tautomer A: tautomer B, ΔH (A to B) (kcal/mol), ΔG (A to B) (kcal/mol)
CC(=O)C1C=c2cccc(S(C)(=O)=O)c2=N1: CC(=O)c1cc2cccc(S(C)(=O)=O)c2[nH]1, -36.2, -36.1
C=C(O)C1C=c2cccc(S(C)(=O)=O)c2=N1: CC(=O)c1cc2cccc(S(C)(=O)=O)c2[nH]1, -48.8, -49.2
CC(O)=C1C=c2cccc(S(C)(=O)=O)c2=N1: CC(=O)c1cc2cccc(S(C)(=O)=O)c2[nH]1, -24.7, -25.1
C=C(O)c1cc2cccc(S(C)(=O)=O)c2[nH]1: CC(=O)c1cc2cccc(S(C)(=O)=O)c2[nH]1, -13.2, -13.9
O=C1CSC=C1Br: Oc1cscc1Br, -2.4, -2.0
N#CC=CC(O)=CC#N: N#CC=CC(=O)CC#N, 0.6, -0.2
N=c1cc(Br)nc(-c2ccccc2)[nH]1: Nc1cc(Br)nc(-c2ccccc2)n1, -17.2, -17.3
N=c1cc(Br)[nH]c(-c2ccccc2)n1: Nc1cc(Br)nc(-c2ccccc2)n1, -20.8, -20.6